Isomers, computed (isolated molecules, 298.15 K):

**C15H11N5O4 (±4 kJ/mol)**

isomer: relative enthalpy (kJ/mol)
Nc1[nH]ccc1/C=C(/C(=O)O)c1c(C=O)ccc2nc(O)nnc12: 0.0
COC(=O)[C@]1(OC(=O)c2cc3[nH]cnc3cn2)Cc2ncncc21: 11.9

**C16H15N (±3 kJ/mol)**

Cc1c2ccccc2cc2ccc(CN)cc12: 0.0
N#CCCc1cccc(Cc2ccccc2)c1: 38.6
N#CC[C@H](Cc1ccccc1)c1ccccc1: 41.6
CN(C)c1c2ccccc2cc2ccccc12: 59.0
Cc1ccc(/N=C/C=C/c2ccccc2)cc1: 101.2
Cc1ccc(C=C=Cc2ccc(N)cc2)cc1: 144.7
Cc1ccc([C@H]2C=C(c3ccncc3)C2)cc1: 162.8
Nc1ccc(C=C=CCc2ccccc2)cc1: 165.9
C1=C(Cc2ccccc2)C[C@H]1c1ccncc1: 180.3
C=CC[C@@H]1C=C[C@H](c2ccc(C#N)cc2)C=C1: 192.2
CN(C)c1ccccc1C#Cc1ccccc1: 218.8
C#CC[C@H]1C=CCC[C@@H]1c1ccc(C#N)cc1: 242.8

**C7H15BO3 (±0.9 kJ/mol)**

CC(C)(C)/C=C(\O)CB(O)O: 0.0
CC(C)(C)/C=C(/O)CB(O)O: 4.3

**C19H26OS (±1.3 kJ/mol)**

O=C(Cc1ccccc1)[C@H]1CCC[C@H]2CCCSCC[C@@H]21: 0.0
O=C(Cc1ccccc1)[C@H]1CCC[C@@H]2CCCSCC[C@@H]21: 2.0
O=C(Cc1ccccc1)[C@H]1CCC[C@@H]2CCCSCC[C@H]21: 9.3
O=C(Cc1ccccc1)[C@H]1CCC[C@H]2CCCSCC[C@H]21: 14.1

**C14H15N3O6S (±4 kJ/mol)**

NS(=O)(=O)C#C[C@]12O[C@@H]3CCO[C@H]3C[C@H]1[C@H](C(=O)c1cnc[nH]1)O2: 0.0
C#Cc1nc(S(C)(=O)=O)ccc1O[C@@]1(C[N+](=O)[O-])C[C@H](C(N)=O)C1: 165.4

**C10H16S (±0.9 kJ/mol)**

C1C[C@H]2C[C@H]3CCS[C@H]3[C@H]2C1: 0.0
C1C[C@H]2C[C@H]3CCS[C@@H]3[C@H]2C1: 21.6
C1C[C@H]2C[C@H]3CCS[C@H]3[C@@H]2C1: 27.6
C1C[C@H]2C[C@H]3CCS[C@@H]3[C@@H]2C1: 98.3